Effects of one substituent, calculated (gas phase, 298.15 K, ±0.019 eV)

**Bond dissociation enthalpy**

substituent: molecule | product | bond dissociation enthalpy (eV)
- H: C=CC1CC1 | C=C[C]1CC1 + [H] | 4.109
- 4-fluorophenyl: C=C(c1ccc(F)cc1)C1CC1 | C=C([C]1CC1)c1ccc(F)cc1 + [H] | 4.122
- 4-(trifluoromethyl)phenyl: C=C(c1ccc(C(F)(F)F)cc1)C1CC1 | C=C([C]1CC1)c1ccc(C(F)(F)F)cc1 + [H] | 4.123
- 4-chlorophenyl: C=C(c1ccc(Cl)cc1)C1CC1 | C=C([C]1CC1)c1ccc(Cl)cc1 + [H] | 4.123
- isopropyl: C=C(C(C)C)C1CC1 | C=C([C]1CC1)C(C)C + [H] | 4.125
- tert-butyl: C=C(C1CC1)C(C)(C)C | C=C([C]1CC1)C(C)(C)C + [H] | 4.125
- 4-pyridyl: C=C(c1ccncc1)C1CC1 | C=C([C]1CC1)c1ccncc1 + [H] | 4.126
- 4-aminophenyl: C=C(c1ccc(N)cc1)C1CC1 | C=C([C]1CC1)c1ccc(N)cc1 + [H] | 4.128
- 4-methoxyphenyl: C=C(c1ccc(OC)cc1)C1CC1 | C=C([C]1CC1)c1ccc(OC)cc1 + [H] | 4.129
- acetyl: C=C(C(C)=O)C1CC1 | C=C([C]1CC1)C(C)=O + [H] | 4.142
- oxiranyl: C=C(C1CC1)C1CO1 | C=C([C]1CC1)C1CO1 + [H] | 4.146
- allyl: C=CCC(=C)C1CC1 | C=CCC(=C)[C]1CC1 + [H] | 4.146
- ethyl: C=C(CC)C1CC1 | C=C(CC)[C]1CC1 + [H] | 4.151
- dimethylphosphino: C=C(C1CC1)P(C)C | C=C([C]1CC1)P(C)C + [H] | 4.155
- 4-nitrophenyl: C=C(c1ccc([N+](=O)[O-])cc1)C1CC1 | C=C([C]1CC1)c1ccc([N+](=O)[O-])cc1 + [H] | 4.156
- methoxycarbonyl: C=C(C(=O)OC)C1CC1 | C=C([C]1CC1)C(=O)OC + [H] | 4.156
- 2-hydroxyethyl: C=C(CCO)C1CC1 | C=C(CCO)[C]1CC1 + [H] | 4.162
- methoxymethyl: C=C(COC)C1CC1 | C=C(COC)[C]1CC1 + [H] | 4.168
- methyl: C=C(C)C1CC1 | C=C(C)[C]1CC1 + [H] | 4.168
- cyano: C=C(C#N)C1CC1 | C=C(C#N)[C]1CC1 + [H] | 4.169
- cyclobutyl: C=C(C1CCC1)C1CC1 | C=C([C]1CC1)C1CCC1 + [H] | 4.171
- aminomethyl: C=C(CN)C1CC1 | C=C(CN)[C]1CC1 + [H] | 4.171
- propargyl: C#CCC(=C)C1CC1 | C#CCC(=C)[C]1CC1 + [H] | 4.172
- hydroxymethyl: C=C(CO)C1CC1 | C=C(CO)[C]1CC1 + [H] | 4.173
- chloromethyl: C=C(CCl)C1CC1 | C=C(CCl)[C]1CC1 + [H] | 4.176
- ethynyl: C#CC(=C)C1CC1 | C#CC(=C)[C]1CC1 + [H] | 4.176
- cyanomethyl: C=C(CC#N)C1CC1 | C=C(CC#N)[C]1CC1 + [H] | 4.179
- difluoromethyl: C=C(C(F)F)C1CC1 | C=C([C]1CC1)C(F)F + [H] | 4.184
- methylsulfonyl: C=C(C1CC1)S(C)(=O)=O | C=C([C]1CC1)S(C)(=O)=O + [H] | 4.191
- formyl: C=C(C=O)C1CC1 | C=C(C=O)[C]1CC1 + [H] | 4.195
- nitro: C=C(C1CC1)[N+](=O)[O-] | C=C([C]1CC1)[N+](=O)[O-] + [H] | 4.198
- 2-furyl: C=C(c1ccco1)C1CC1 | C=C([C]1CC1)c1ccco1 + [H] | 4.199
- trifluoromethoxy: C=C(OC(F)(F)F)C1CC1 | C=C(OC(F)(F)F)[C]1CC1 + [H] | 4.209
- amino: C=C(N)C1CC1 | C=C(N)[C]1CC1 + [H] | 4.210
- vinyl: C=CC(=C)C1CC1 | C=CC(=C)[C]1CC1 + [H] | 4.220
- methylthio: C=C(SC)C1CC1 | C=C(SC)[C]1CC1 + [H] | 4.223
- fluoro: C=C(F)C1CC1 | C=C(F)[C]1CC1 + [H] | 4.223
- acetamido: C=C(NC(C)=O)C1CC1 | C=C(NC(C)=O)[C]1CC1 + [H] | 4.225
- dimethylamino: C=C(C1CC1)N(C)C | C=C([C]1CC1)N(C)C + [H] | 4.255
- phenoxy: C=C(Oc1ccccc1)C1CC1 | C=C(Oc1ccccc1)[C]1CC1 + [H] | 4.276

substituent: molecule | product | bond dissociation enthalpy (eV)
- tert-butyl: COCNCC(C)(C)C | COC[N]CC(C)(C)C + [H] | 4.133
- isopropyl: COCNCC(C)C | COC[N]CC(C)C + [H] | 4.153
- ethyl: CCCNCOC | CCC[N]COC + [H] | 4.161
- carbamoyl: COCNCC(N)=O | COC[N]CC(N)=O + [H] | 4.164
- H: CNCOC | C[N]COC + [H] | 4.172
- methyl: CCNCOC | CC[N]COC + [H] | 4.175
- cyclopropyl: COCNCC1CC1 | COC[N]CC1CC1 + [H] | 4.198
- methylthio: COCNCSC | COC[N]CSC + [H] | 4.200
- aminomethyl: COCNCCN | COC[N]CCN + [H] | 4.204
- dimethylamino: COCNCN(C)C | COC[N]CN(C)C + [H] | 4.207
- amino: COCNCN | COC[N]CN + [H] | 4.211
- vinyl: C=CCNCOC | C=CC[N]COC + [H] | 4.211
- hydroxymethyl: COCNCCO | COC[N]CCO + [H] | 4.221
- benzyl: COCNCCc1ccccc1 | COC[N]CCc1ccccc1 + [H] | 4.234
- ethynyl: C#CCNCOC | C#CC[N]COC + [H] | 4.241
- methylsulfonyl: COCNCS(C)(=O)=O | COC[N]CS(C)(=O)=O + [H] | 4.245
- phenyl: COCNCc1ccccc1 | COC[N]Cc1ccccc1 + [H] | 4.252
- mercapto: COCNCS | COC[N]CS + [H] | 4.252
- methoxy: COCNCOC | COC[N]COC + [H] | 4.258
- trifluoromethyl: COCNCC(F)(F)F | COC[N]CC(F)(F)F + [H] | 4.260
- formyl: COCNCC=O | COC[N]CC=O + [H] | 4.273
- acetyl: COCNCC(C)=O | COC[N]CC(C)=O + [H] | 4.287
- cyano: COCNCC#N | COC[N]CC#N + [H] | 4.301
- carboxy: COCNCC(=O)O | COC[N]CC(=O)O + [H] | 4.302
- acetamido: COCNCNC(C)=O | COC[N]CNC(C)=O + [H] | 4.316
- methoxycarbonyl: COCNCC(=O)OC | COC[N]CC(=O)OC + [H] | 4.340
- fluoro: COCNCF | COC[N]CF + [H] | 4.351
- chloro: COCNCCl | COC[N]CCl + [H] | 4.356
- bromo: COCNCBr | COC[N]CBr + [H] | 4.371
- acetoxy: COCNCOC(C)=O | COC[N]COC(C)=O + [H] | 4.373
- hydroxy: COCNCO | COC[N]CO + [H] | 4.384
- nitro: COCNC[N+](=O)[O-] | COC[N]C[N+](=O)[O-] + [H] | 4.499

**Deprotonation enthalpy**

substituent: molecule | product | deprotonation enthalpy (eV)
- nitro: CCC(C)[N+](=O)[O-] | CC[C-](C)[N+](=O)[O-] | 15.503
- formyl: CCC(C)C=O | CC[C-](C)C=O | 15.798
- acetyl: CCC(C)C(C)=O | CC[C-](C)C(C)=O | 16.033
- carboxy: CCC(C)C(=O)O | CC[C-](C)C(=O)O | 16.051
- methylsulfonyl: CCC(C)S(C)(=O)=O | CC[C-](C)S(C)(=O)=O | 16.053
- methoxycarbonyl: CCC(C)C(=O)OC | CC[C-](C)C(=O)OC | 16.193
- carbamoyl: CCC(C)C(N)=O | CC[C-](C)C(N)=O | 16.350
- cyano: CCC(C)C#N | CC[C-](C)C#N | 16.354